Reaction enthalpies from bond strengths, computed (isolated molecules, 298.15 K, bond dissociation enthalpies in kcal/mol, ±0.5 kcal/mol):

CC(=O)CC(=O)NCC=O + O -> CC(=O)CO + O=CCNC=O: ΔH 16.0 kcal/mol
  broken: C-C in CC(=O)CC(=O)NCC=O 82.8, O-H in O 118.6
  formed: C-O in CC(=O)CO 90.4, C-H in O=CCNC=O 95.0

Nc1ccc(CCBr)cc1 + BrBr -> Nc1ccc(Br)cc1 + BrCCBr: ΔH -3.7 kcal/mol
  broken: C-C in Nc1ccc(CCBr)cc1 101.8, Br-Br in BrBr 46.0
  formed: C-Br in Nc1ccc(Br)cc1 83.0, C-Br in BrCCBr 68.5

NC[SiH3] + S -> [SiH3]CS + N: ΔH -8.4 kcal/mol
  broken: C-N in NC[SiH3] 79.9, S-H in S 90.9
  formed: C-S in [SiH3]CS 72.0, N-H in N 107.2